Bonds broken and formed, computed (gas phase, 298.15 K, bond dissociation enthalpies in kJ/mol, from a machine-learned potential, ±1.9 kJ/mol)

COCCN=[N+]=[N-] + O (water) → COO (methyl hydroperoxide) + CCN=[N+]=[N-]: ΔH 246.5 kJ/mol
  broken: O-C in COCCN=[N+]=[N-] 364.3, O-H in O (water) 496.4
  formed: O-O in COO (methyl hydroperoxide) 184.3, C-H in CCN=[N+]=[N-] 429.9